Enthalpies of homolysis, computed (isolated molecules, 298.15 K, ±2 kJ/mol)

CC(=O)CC(C)(C)C1CC1:

bond  radicals formed                               enthalpy of homolysis (kJ/mol)
C-H   CC(=O)CC(C)(C)C1[CH]C1 + hydrogen atom, [H]   452.3
C-H   CC(=O)CC(C)(C)[C]1CC1 + hydrogen atom, [H]    440.5
C-H   [CH2]C(C)(CC(C)=O)C1CC1 + hydrogen atom, [H]  427.4
C-H   [CH2]C(=O)CC(C)(C)C1CC1 + hydrogen atom, [H]  401.3
C-C   C[C](C)CC(C)=O + [CH]1CC1                     393.1
C-H   CC(=O)[CH]C(C)(C)C1CC1 + hydrogen atom, [H]   389.0
C-C   acetyl radical, C[C]=O + [CH2]C(C)(C)C1CC1    350.4
C-C   methyl radical, [CH3] + CC(C)(C[C]=O)C1CC1    349.5
C-C   C[C](CC(C)=O)C1CC1 + methyl radical, [CH3]    349.2
C-C   [CH2]C(C)=O + C[C](C)C1CC1                    328.7

C=CC1CC(C(=O)OC)OC1=O:

bond  radicals formed                                   enthalpy of homolysis (kJ/mol)
C-H   [CH]=CC1CC(C(=O)OC)OC1=O + hydrogen atom, [H]     463.9
C-H   C=[C]C1CC(C(=O)OC)OC1=O + hydrogen atom, [H]      455.0
C-O   C=CC1CC([C]=O)OC1=O + methoxy radical, C[O]       423.1
C-H   [CH2]OC(=O)C1CC(C=C)C(=O)O1 + hydrogen atom, [H]  419.7
C-H   C=CC1[CH]C(C(=O)OC)OC1=O + hydrogen atom, [H]     419.1
C-C   vinyl radical, [CH]=C + COC(=O)C1C[CH]C(=O)O1     401.0
C-O   C=CC1CC(C([O])=O)OC1=O + methyl radical, [CH3]    375.5
C-H   C=CC1C[C](C(=O)OC)OC1=O + hydrogen atom, [H]      374.1
C-C   C=CC1C[CH]OC1=O + CO[C]=O                         373.0
C-H   C=C[C]1CC(C(=O)OC)OC1=O + hydrogen atom, [H]      336.3

O=Cc1ccc(Cl)[nH]1:

bond  radicals formed                           enthalpy of homolysis (kJ/mol)
C-H   O=Cc1c[c]c(Cl)[nH]1 + hydrogen atom, [H]  506.0
C-H   O=Cc1[c]cc(Cl)[nH]1 + hydrogen atom, [H]  501.3
C-C   formyl radical, [CH]=O + Clc1cc[c][nH]1   463.7
C-Cl  O=Cc1cc[c][nH]1 + chlorine atom, [Cl]     422.6
N-H   O=CC1=CC=C(Cl)[N]1 + hydrogen atom, [H]   391.3
C-H   O=[C]c1ccc(Cl)[nH]1 + hydrogen atom, [H]  386.0

NC(=O)CNC(=O)NCCc1ccccc1:

bond  radicals formed                                      enthalpy of homolysis (kJ/mol)
N-H   [NH]C(=O)CNC(=O)NCCc1ccccc1 + hydrogen atom, [H]     485.9
C-H   NC(=O)CNC(=O)NCCc1cc[c]cc1 + hydrogen atom, [H]      476.8
C-H   NC(=O)CNC(=O)NCCc1[c]cccc1 + hydrogen atom, [H]      472.2
C-H   NC(=O)CNC(=O)NCCc1c[c]ccc1 + hydrogen atom, [H]      472.0
C-C   [CH2]CNC(=O)NCC(N)=O + phenyl radical, [c]1ccccc1    447.6
N-H   NC(=O)CNC(=O)[N]CCc1ccccc1 + hydrogen atom, [H]      439.5
N-H   NC(=O)C[N]C(=O)NCCc1ccccc1 + hydrogen atom, [H]      434.1
C-N   amino radical, [NH2] + O=[C]CNC(=O)NCCc1ccccc1       428.3
C-N   NC(=O)CN[C]=O + [NH]CCc1ccccc1                       411.5
C-N   [NH]CC(N)=O + O=[C]NCCc1ccccc1                       400.4
C-H   NC(=O)CNC(=O)N[CH]Cc1ccccc1 + hydrogen atom, [H]     399.6
C-N   [NH]C(=O)NCC(N)=O + [CH2]Cc1ccccc1                   397.0
C-H   NC(=O)CNC(=O)NC[CH]c1ccccc1 + hydrogen atom, [H]     384.9
C-N   [CH2]C(N)=O + [NH]C(=O)NCCc1ccccc1                   379.8
C-H   NC(=O)[CH]NC(=O)NCCc1ccccc1 + hydrogen atom, [H]     365.6
C-C   N[C]=O + [CH2]NC(=O)NCCc1ccccc1                      352.1
C-C   [CH2]NC(=O)NCC(N)=O + benzyl radical, [CH2]c1ccccc1  311.6

COC1CCC(Cc2ccccc2)CC1:

bond  radicals formed                                 enthalpy of homolysis (kJ/mol)
C-H   COC1CCC(Cc2cc[c]cc2)CC1 + hydrogen atom, [H]    472.1
C-H   COC1CCC(Cc2c[c]ccc2)CC1 + hydrogen atom, [H]    470.2
C-H   COC1CCC(Cc2[c]cccc2)CC1 + hydrogen atom, [H]    470.2
C-C   [CH2]C1CCC(OC)CC1 + phenyl radical, [c]1ccccc1  432.6
C-H   COC1[CH]CC(Cc2ccccc2)CC1 + hydrogen atom, [H]   415.5
C-H   COC1C[CH]C(Cc2ccccc2)CC1 + hydrogen atom, [H]   415.2
C-H   COC1CC[C](Cc2ccccc2)CC1 + hydrogen atom, [H]    408.3
C-H   [CH2]OC1CCC(Cc2ccccc2)CC1 + hydrogen atom, [H]  398.0
C-H   CO[C]1CCC(Cc2ccccc2)CC1 + hydrogen atom, [H]    397.8
C-H   COC1CCC([CH]c2ccccc2)CC1 + hydrogen atom, [H]   369.9
C-O   methoxy radical, C[O] + [CH]1CCC(Cc2ccccc2)CC1  362.3
C-O   methyl radical, [CH3] + [O]C1CCC(Cc2ccccc2)CC1  348.6
C-C   COC1CC[CH]CC1 + benzyl radical, [CH2]c1ccccc1   324.5

CSc1ccc(NC(C)=O)nc1:

bond  radicals formed                               enthalpy of homolysis (kJ/mol)
C-H   CSc1c[c]c(NC(C)=O)nc1 + hydrogen atom, [H]    476.4
C-H   CSc1[c]cc(NC(C)=O)nc1 + hydrogen atom, [H]    468.5
C-N   CSc1cc[c]nc1 + CC([NH])=O                     464.3
C-H   CSc1[c]nc(NC(C)=O)cc1 + hydrogen atom, [H]    448.4
N-H   CSc1ccc([N]C(C)=O)nc1 + hydrogen atom, [H]    422.3
C-H   [CH2]C(=O)Nc1ccc(SC)cn1 + hydrogen atom, [H]  409.7
C-H   [CH2]Sc1ccc(NC(C)=O)nc1 + hydrogen atom, [H]  392.6
C-C   CSc1ccc(N[C]=O)nc1 + methyl radical, [CH3]    371.7
C-S   C[S] + CC(=O)Nc1cc[c]cn1                      364.2
C-N   CSc1ccc([NH])nc1 + acetyl radical, C[C]=O     352.8
C-S   methyl radical, [CH3] + CC(=O)Nc1ccc([S])cn1  273.1

c1onc2c1CCN2:

bond  radicals formed                       enthalpy of homolysis (kJ/mol)
C-H   [c]1onc2c1CCN2 + hydrogen atom, [H]   492.9
C-H   [CH]1Cc2conc2N1 + hydrogen atom, [H]  385.2
N-H   c1onc2c1CC[N]2 + hydrogen atom, [H]   374.7
C-H   [CH]1CNc2nocc21 + hydrogen atom, [H]  365.1

C=C(C)C1=CCCC1F:

bond  radicals formed                           enthalpy of homolysis (kJ/mol)
C-C   C=[C]C + FC1[C]=CCC1                      496.2
C-H   C=C(C)C1=[C]CCC1F + hydrogen atom, [H]    475.3
C-H   [CH]=C(C)C1=CCCC1F + hydrogen atom, [H]   470.6
C-F   C=C(C)C1=CCC[CH]1 + fluorine atom, [F]    428.0
C-H   C=C(C)C1=CC[CH]C1F + hydrogen atom, [H]   411.2
C-C   C=[C]C1=CCCC1F + methyl radical, [CH3]    389.6
C-H   [CH2]C(=C)C1=CCCC1F + hydrogen atom, [H]  378.3
C-H   C=C(C)C1=CCC[C]1F + hydrogen atom, [H]    376.2
C-H   C=C(C)C1=C[CH]CC1F + hydrogen atom, [H]   338.5